## Electron affinities of radicals, calculated (isolated molecules, 298.15 K, ±0.5 kcal/mol)

| radical | anion | electron affinity (kcal/mol) |
| --- | --- | --- |
| O=C[CH]NC(=O)CBr | O=C[CH-]NC(=O)CBr | 48.1 |
| O=CC[N]C(=O)CBr | O=CC[N-]C(=O)CBr | 81.0 |
| O=CCNC(=O)[CH]Br | O=CCNC(=O)[CH-]Br | 49.0 |
| O=C[CH]NC(=O)CCl | O=C[CH-]NC(=O)CCl | 47.7 |
| O=CC[N]C(=O)CCl | O=CC[N-]C(=O)CCl | 80.2 |
| O=CCNC(=O)[CH]Cl | O=CCNC(=O)[CH-]Cl | 46.8 |
| O=C[CH]NC(=O)CO | O=C[CH-]NC(=O)CO | 49.7 |
| O=CC[N]C(=O)CO | O=CC[N-]C(=O)CO | 80.8 |
| O=CCNC(=O)[CH]O | O=CCNC(=O)[CH-]O | 30.7 |
| [O]CC(=O)NCC=O | O=CCNC(=O)C[O-] | 64.8 |
| O=NOCC(=O)[N]CF | O=NOCC(=O)[N-]CF | 81.6 |